**Geometry (calculated, isolated molecules, Å, at the energy minimum)**

**O=CC[C@@H](Cl)Cc1ccccc1, C10H11ClO**

23
C10H11ClO
C -0.0927 -0.6299 0.6535
H 0.4668 -1.9014 -0.9611
H -1.6681 -0.9444 -0.7667
C 1.8407 -0.2942 -0.9800
H 0.5169 1.4126 -0.9246
H -0.4252 1.2093 -3.2099
O 0.0642 -0.7359 -3.1492
C 0.9537 -1.2776 -0.2117
H -2.8063 1.1298 2.8033
H 2.4192 -0.8481 -1.7146
H 1.2343 -0.1901 2.2804
H 1.8048 1.5464 -2.0964
C 0.1709 0.4001 -2.7526
H 1.6028 -1.9188 0.3838
Cl 3.0658 0.4394 0.1182
H -0.4861 0.9309 3.6440
H -3.3944 0.1780 0.5936
C -2.3808 0.1085 0.9627
C -0.7477 0.5288 2.6753
C -2.0515 0.6409 2.2039
C 1.0958 0.8412 -1.6545
C -1.4066 -0.5216 0.1954
C 0.2234 -0.1038 1.9073

Rotational constants (GHz): 1.077, 0.650, 0.460

**OCC(CO)c1ccc(C(F)(F)F)cc1, C10H11F3O2**

26
C10H11F3O2
O -0.1048 2.2944 -3.0386
H 1.0814 -1.1799 -1.0146
F 1.5380 -2.9923 3.3877
H -2.0022 -0.8569 -1.6992
C -0.2626 0.1607 0.0019
H -0.6954 0.2250 3.3747
C 0.3857 1.6354 -1.8724
C -0.7541 0.8407 -1.2503
C 1.1392 -1.4849 1.0967
H 0.6180 2.7647 -3.4557
H 1.8707 -2.2777 1.0381
H 0.7642 2.3646 -1.1521
H -1.5489 1.5400 -0.9812
O -2.1535 0.4440 -3.2261
H -1.6329 1.1634 -3.5971
H 1.2022 0.9570 -2.1369
C 0.6887 -0.8609 -0.0588
C -1.3545 -0.1667 -2.2378
F 2.2483 -1.0730 4.0474
C -0.7522 0.5399 1.2512
C 1.1684 -1.7224 3.5851
H -0.5482 -0.7561 -2.6923
F 0.2642 -1.7171 4.5698
C -0.3064 -0.0766 2.4133
C 0.6405 -1.0902 2.3328
H -1.4937 1.3249 1.3143

Rotational constants (GHz): 1.662, 0.230, 0.228

**CO[C@@](O)(CC(F)(F)F)c1ccccc1, C10H11F3O2**

26
C10H11F3O2
C 1.2280 1.5368 2.4329
H -2.8789 -1.9040 0.1050
C 0.3092 2.5733 2.3264
C 0.6660 -0.2357 -1.7825
O 0.8940 -1.7849 0.0748
C -1.8849 -1.6418 0.4522
C -0.7234 1.4537 0.4614
F -0.7257 -1.2186 -3.4383
H -1.4918 1.4076 -0.2992
F 0.8479 -2.4516 -2.6367
H -1.9585 -0.8940 1.2429
C 0.5090 -1.1821 -2.9489
C 0.1976 0.4116 0.5667
H -1.3849 -2.5265 0.8417
O -1.2005 -1.1259 -0.6826
F 1.3175 -0.8113 -3.9519
H 1.7278 -0.0307 -1.6638
C -0.6700 2.5291 1.3380
H 1.8823 -0.3540 1.6393
H 0.1666 0.6896 -2.0618
C 1.1745 0.4565 1.5555
C 0.1240 -0.7293 -0.4352
H 1.9883 1.5651 3.2005
H -1.3918 3.3289 1.2525
H 0.3531 3.4104 3.0082
H 0.9243 -2.4719 -0.5970

Rotational constants (GHz): 1.154, 0.354, 0.340

**N#C[C@@H]1C[C@@H]1NC(=O)O, C5H6N2O2**

15
C5H6N2O2
N -0.6090 0.3890 -0.5988
C 0.6549 -1.6209 0.1947
H -1.4514 -0.0904 -0.8639
C -0.5717 -2.0856 0.7822
H 1.2792 -2.3987 -0.2160
N -1.5781 -2.4460 1.2258
O 0.2841 2.4449 -0.1789
H -1.8789 3.1350 -0.4490
H 1.2417 -0.2577 -1.4407
O -1.9218 2.1842 -0.5937
C 0.6296 -0.3018 -0.5502
C 1.3288 -0.3927 0.7620
H 0.8436 0.0881 1.5959
C -0.6574 1.7350 -0.4358
H 2.4065 -0.3824 0.7662

Rotational constants (GHz): 3.005, 1.104, 0.884

**CC(=O)[C@@H](c1ccccc1)c1ccncc1, C14H13NO**

29
C14H13NO
H -0.7873 -2.4793 3.3181
H 1.6419 -0.3979 -1.4453
C -0.4908 0.7180 -0.0555
C 2.6548 2.7887 0.3373
H -3.1515 0.3088 -0.4971
H 0.6395 2.9378 1.0580
N 3.5780 2.1389 -0.3719
C 0.9338 1.1964 -0.1766
C 1.8898 0.5133 -0.9224
C -0.6130 -3.1020 -0.0044
C -2.7604 1.0372 -1.2073
C -0.5606 -1.7932 -0.4736
C -0.5872 -0.7225 0.4196
C -1.2736 0.8635 -1.3636
C -0.7240 -2.2917 2.2557
C 3.1801 1.0204 -0.9869
H -3.2503 0.9302 -2.1698
H -2.9629 2.0299 -0.8026
H -0.5005 -1.6077 -1.5379
H -0.5925 -3.9226 -0.7076
C -0.6924 -3.3549 1.3595
O -0.7354 0.8079 -2.4443
C 1.3371 2.3632 0.4627
H -0.6938 -0.1594 2.4865
H 2.9831 3.6942 0.8316
H -0.7312 -4.3722 1.7218
H 3.9368 0.5027 -1.5621
H -0.9933 1.3372 0.6913
C -0.6740 -0.9850 1.7867

Rotational constants (GHz): 0.783, 0.399, 0.331

**CC(=O)C[C@@H]1CCCc2ccoc21, C11H14O2**

27
C11H14O2
C -0.6512 2.2424 0.7339
C 0.8935 -1.2992 0.3069
H -1.3247 -0.7457 -4.0233
H -2.7099 1.7046 0.3443
H -0.9627 2.8034 1.6151
O 2.7312 -0.5398 1.6342
C -0.3924 0.2494 -1.1557
H 3.1489 -2.8953 2.4208
C -1.8378 2.0549 -0.2148
H 0.7152 1.0511 1.9201
H 1.5115 0.6452 -0.3014
C -1.4691 1.0635 -1.2720
H -2.1175 3.0080 -0.6663
H 0.1174 2.8351 0.2315
H -2.9307 1.2017 -2.9927
O -0.2563 -0.5392 -2.2611
H 0.0079 -1.8109 0.6954
H 1.1759 -1.8459 -0.5977
C 0.5740 0.1513 -0.0289
C 2.0294 -1.4664 1.2926
H 1.3914 -3.1679 2.4126
H 2.3295 -3.5677 0.9857
H -0.8347 0.2790 1.5904
C -1.2847 -0.2097 -3.0937
C -2.0579 0.7581 -2.5459
C 2.2502 -2.8635 1.8135
C -0.0464 0.9037 1.1565

Rotational constants (GHz): 1.440, 0.524, 0.410